Isomers (computed, gas phase, 298.15 K)

C10H7F6NO (±3 kJ/mol):

isomer                             enthalpy above the lowest of these (kJ/mol)
O=C(CC(F)(F)F)Nc1cccc(C(F)(F)F)c1  0
CC(=O)Nc1cccc(C(F)(F)F)c1C(F)(F)F  34

C16H15N3O3S (±4 kJ/mol):

isomer                                      enthalpy above the lowest of these (kJ/mol)
O=C(Nc1ccccc1)N[C@@H](OCc1cscn1)c1ccco1     0
O=S(=O)(Nc1ccoc1)[C@@H]1CCc2ccc3nccnc3c2C1  16
COc1ccccc1OC(=O)c1nc2cncc(N(C)C)c2s1        33

C13H20SSi (±1 kJ/mol):

isomer                                 enthalpy above the lowest of these (kJ/mol)
C[Si](C)(C)[C@@H]1C=CCC[C@H]1c1cccs1   0
C[Si](C)(C)[C@@H]1C=CCC[C@@H]1c1cccs1  3